Vibrations (computed, isolated molecules, harmonic):

CCNC(=O)NCF, C4H9FN2O:

Vibrational wavenumbers, cm⁻¹: 58, 93, 102, 125, 216, 258, 318, 427, 439, 464, 529, 632, 650, 776, 780, 915, 944, 961, 1067, 1113, 1169, 1188, 1224, 1306, 1330, 1349, 1397, 1419, 1438, 1485, 1491, 1501, 1514, 1527, 1571, 1779, 3042, 3072, 3094, 3112, 3131, 3143, 3162, 3612, 3667
Zero-point energy: 89.5 kcal/mol
Entropy at 298.15 K (vibrations below 60 cm^-1 counted as 60): 391.5 J/(mol K)
Rotational constants (GHz): 3.259, 1.272, 1.030

N#CC[C@@H](N)C(=O)NCCCO, C7H13N3O2:

Vibrational wavenumbers, cm⁻¹: 46, 69, 84, 90, 123, 163, 178, 209, 236, 285, 293, 347, 366, 379, 407, 507, 510, 544, 585, 647, 735, 788, 820, 844, 864, 900, 914, 944, 987, 995, 1009, 1100, 1115, 1132, 1135, 1188, 1208, 1236, 1269, 1299, 1317, 1330, 1378, 1386, 1397, 1406, 1410, 1435, 1471, 1479, 1491, 1516, 1567, 1663, 1741, 2301, 3024, 3036, 3036, 3054, 3070, 3075, 3092, 3127, 3132, 3509, 3569, 3595, 3757
Zero-point energy: 132.8 kcal/mol
Entropy at 298.15 K (vibrations below 60 cm^-1 counted as 60): 469.5 J/(mol K)
Rotational constants (GHz): 1.221, 0.749, 0.605

COc1ccc(COC(=O)CCO)cc1, C11H14O4:

Vibrational wavenumbers, cm⁻¹: 17, 35, 45, 77, 84, 131, 152, 185, 230, 242, 270, 298, 328, 362, 414, 425, 453, 508, 524, 534, 592, 594, 646, 688, 727, 776, 824, 839, 850, 864, 892, 952, 966, 984, 993, 1023, 1033, 1081, 1082, 1108, 1132, 1183, 1194, 1201, 1213, 1228, 1249, 1270, 1289, 1300, 1337, 1361, 1385, 1402, 1423, 1438, 1458, 1458, 1480, 1498, 1507, 1513, 1517, 1558, 1631, 1664, 1769, 3022, 3027, 3058, 3090, 3091, 3106, 3111, 3150, 3160, 3175, 3194, 3210, 3221, 3797
Zero-point energy: 150.0 kcal/mol
Entropy at 298.15 K (vibrations below 60 cm^-1 counted as 60): 508.3 J/(mol K)
Rotational constants (GHz): 1.185, 0.263, 0.243

C=CO[C@@H](/C=C\C(C)C)CO, C9H16O2:

Vibrational wavenumbers, cm⁻¹: 7, 41, 89, 96, 134, 155, 182, 228, 235, 255, 259, 332, 353, 382, 411, 445, 507, 549, 610, 651, 711, 772, 826, 834, 859, 932, 951, 975, 988, 992, 1006, 1044, 1069, 1090, 1127, 1136, 1179, 1198, 1226, 1246, 1273, 1298, 1333, 1345, 1356, 1374, 1391, 1402, 1419, 1432, 1444, 1450, 1493, 1497, 1504, 1509, 1516, 1680, 1712, 3018, 3029, 3031, 3046, 3067, 3103, 3108, 3114, 3115, 3117, 3126, 3161, 3181, 3205, 3276, 3822
Zero-point energy: 148.7 kcal/mol
Entropy at 298.15 K (vibrations below 60 cm^-1 counted as 60): 471.1 J/(mol K)
Rotational constants (GHz): 1.364, 0.695, 0.524